**Geometry (computed, gas phase, Å, at the energy minimum)**

44
C13H23N4O2PS
H -1.96 -0.58 -0.84
H 1.62 1.90 2.74
N -2.00 -3.17 -1.17
C 0.86 -0.72 -1.06
H -0.59 2.07 3.48
C -1.01 -3.06 -2.03
C 2.52 0.42 0.50
H -2.04 1.85 2.48
C -1.11 1.39 -0.50
S -0.61 -1.73 -3.14
H 0.50 -1.46 -0.35
O 0.60 -2.19 -3.77
P -0.33 0.12 2.00
H -1.56 -1.74 0.92
N -0.26 -4.16 -1.97
N -1.82 -4.38 -0.59
C 2.95 1.77 1.06
N -0.79 -4.99 -1.07
H -1.72 0.77 3.84
C 0.56 2.54 0.96
H 0.18 0.34 -2.80
C -1.25 1.33 3.03
H -2.18 0.53 -2.17
H 0.56 -4.39 -2.51
O -1.77 -1.43 -3.92
H -0.84 2.23 -1.14
C -1.80 -0.91 1.59
C 1.25 0.56 -0.33
H -2.64 -0.34 1.19
H 2.35 -0.29 1.32
H 3.83 1.66 1.70
H -0.24 3.07 1.49
C -0.23 -0.37 -2.07
C -1.47 0.21 -1.40
H -2.00 1.70 0.05
H 1.73 -1.14 -1.57
H 3.31 0.00 -0.13
H -2.12 -1.35 2.54
C 1.82 2.45 1.82
H 2.12 3.46 2.12
C 0.07 1.17 0.47
H 1.47 1.30 -1.11
H 0.79 3.14 0.08
H 3.25 2.41 0.22
SMILES: CP(C)[C@@]12CCCC[C@H]1C[C@@H](S(=O)(=O)c1nnn[nH]1)CC2

44
C13H23N4O2PS
C -0.77 -1.37 -0.90
H -0.55 -1.12 -1.94
H -0.74 1.78 1.82
H -0.39 3.75 -1.64
H 0.64 0.05 1.69
S 0.11 -2.97 1.11
H 1.82 1.04 0.86
H -2.45 3.31 1.17
C -2.10 2.62 0.40
H 2.39 2.85 -2.22
H 0.92 -2.72 -0.99
H 1.92 -3.55 3.43
H -1.45 2.68 -2.59
H -3.28 -0.42 -0.79
C 1.62 -3.85 1.35
H 2.36 -1.37 0.65
N 2.35 -4.50 0.47
C -1.24 -0.13 -0.15
C 1.02 0.32 0.71
C -2.56 0.40 -0.70
H 2.84 1.64 -1.04
N 2.21 -3.94 2.55
C 1.58 -0.92 0.03
H -3.30 1.02 1.21
H -1.44 -0.43 0.89
C 0.51 -1.97 -0.31
H -2.42 0.80 -1.71
C -0.15 0.96 -0.06
H 0.07 3.24 -3.27
O -0.03 -2.21 2.32
C 2.05 2.32 -1.33
C -0.42 2.92 -2.35
C -3.10 1.48 0.23
H 0.00 2.97 0.77
C -0.70 2.13 0.78
H 2.07 -0.66 -0.92
H -1.55 -2.13 -0.91
H 1.90 3.06 -0.54
N 3.40 -5.00 1.18
P 0.51 1.43 -1.78
H -2.07 3.19 -0.52
O -0.90 -3.92 0.74
H -4.05 1.87 -0.14
N 3.33 -4.67 2.42
SMILES: CP(C)[C@@]12CCCC[C@H]1C[C@H](S(=O)(=O)c1nnn[nH]1)CC2

33
C11H21P
H -1.72 -3.09 1.37
C -0.65 2.70 -0.19
H -1.07 3.50 0.42
H 0.33 -1.71 -1.33
H 0.12 2.75 2.54
C 0.65 0.74 -2.32
H 0.35 3.00 -0.50
H 2.26 -0.13 -1.12
H -1.50 0.62 -1.92
H -1.29 2.58 -1.06
H 1.70 -1.70 0.51
C -0.39 -0.96 -0.97
H -2.24 -1.02 0.12
C 1.43 0.56 -0.98
C 0.53 1.82 2.13
C -0.67 -0.05 -2.15
H 1.86 1.50 -0.62
P -0.67 1.19 0.88
C 1.04 -1.00 1.04
H 1.23 0.33 -3.14
H -0.95 -0.60 -3.05
C -0.93 -2.59 0.81
H 1.51 2.04 1.70
H 0.44 -2.49 2.48
C -1.51 -1.72 -0.30
C -0.04 -1.80 1.78
H -2.04 -2.34 -1.02
H 0.64 1.12 2.95
C 0.43 -0.07 -0.01
H 0.47 1.79 -2.54
H -0.32 -3.38 0.35
H 1.67 -0.46 1.75
H -0.66 -1.13 2.37
SMILES: CP(C)[C@@]12CCCC[C@H]1CCC2